Bond lengths and angles, computed (isolated molecules, atoms numbered as in the SMILES, hydrogens last):

NC/N=C\C=C/c1ccc([N+](=O)[O-])cc1:

bond     length (Å)
N1-C2    1.442
C2-N3    1.464
N3=C4    1.278
C4-C5    1.466
C5=C6    1.346
C6-C7    1.469
C7:C8    1.400
C8:C9    1.386
C9:C10   1.387
C10-N11  1.468
N11=O12  1.222
N11-O13  1.222
C10:C14  1.385
C14:C15  1.387
C15:C7   1.399

angle        value (degrees)
N1-C2-N3     113.3
C2-N3-C4     118.7
N3-C4-C5     126.7
C4-C5-C6     125.3
C5-C6-C7     127.2
C6-C7-C8     118.7
C6-C7-C15    122.5
C8-C7-C15    118.8
C7-C8-C9     121.1
C8-C9-C10    118.4
C9-C10-N11   118.8
C9-C10-C14   122.3
N11-C10-C14  118.9
C10-N11-O12  117.5

NC/N=C\C=C\c1ccc([N+](=O)[O-])cc1:

bond     length (Å)
N1-C2    1.442
C2-N3    1.464
N3=C4    1.277
C4-C5    1.461
C5=C6    1.344
C6-C7    1.462
C7:C8    1.401
C8:C9    1.384
C9:C10   1.388
C10-N11  1.467
N11=O12  1.222
N11-O13  1.222
C10:C14  1.384
C14:C15  1.387
C15:C7   1.399

angle        value (degrees)
N1-C2-N3     113.3
C2-N3-C4     118.8
N3-C4-C5     127.8
C4-C5-C6     120.5
C5-C6-C7     126.8
C6-C7-C8     122.8
C6-C7-C15    118.6
C8-C7-C15    118.7
C7-C8-C9     120.9
C8-C9-C10    118.7
C9-C10-N11   118.9
C9-C10-C14   122.2
N11-C10-C14  118.9
C10-N11-O12  117.5

C1CC[C@@H]2CC[C@H]2CC1:

bond   length (Å)
C1-C2  1.536
C2-C3  1.535
C3-C4  1.516
C4-C5  1.544
C5-C6  1.546
C6-C7  1.545
C7-C8  1.511
C8-C9  1.528
C9-C1  1.534
C7-C4  1.542

angle     value (degrees)
C2-C1-C9  114.6
C1-C2-C3  115.8
C2-C3-C4  112.5
C3-C4-C5  122.2
C3-C4-C7  118.7
C5-C4-C7  88.3
C4-C5-C6  87.8
C5-C6-C7  88.1
C6-C7-C8  120.8
C6-C7-C4  87.9
C8-C7-C4  116.3
C7-C8-C9  112.9
C8-C9-C1  116.1

C=CC[C@@H](c1ccccc1)[S@](C)=O:

bond     length (Å)
C1=C2    1.332
C2-C3    1.497
C3-C4    1.532
C4-C5    1.500
C5:C6    1.397
C6:C7    1.390
C7:C8    1.391
C8:C9    1.390
C9:C10   1.390
C4-S11   1.833
S11-C12  1.796
S11=O13  1.483
C10:C5   1.395

angle       value (degrees)
C1-C2-C3    123.8
C2-C3-C4    111.1
C3-C4-C5    114.3
C3-C4-S11   107.2
C5-C4-S11   110.1
C4-C5-C6    120.8
C4-C5-C10   120.4
C6-C5-C10   118.8
C5-C6-C7    120.5
C6-C7-C8    120.2
C7-C8-C9    119.7
C8-C9-C10   120.1
C9-C10-C5   120.7
C4-S11-C12  96.8

COC(=O)[C@@]12C[C@@H](Cl)[C@@H]1N[C@@H](COC(F)F)CC[C@@H](C)[C@@H]2/C=N/O:

bond     length (Å)
C1-O2    1.433
O2-C3    1.334
C3=O4    1.207
C3-C5    1.521
C5-C6    1.545
C6-C7    1.533
C7-Cl8   1.781
C7-C9    1.544
C9-N10   1.450
N10-C11  1.462
C11-C12  1.521
C12-O13  1.439
O13-C14  1.346
C14-F15  1.357
C14-F16  1.354
C11-C17  1.519
C17-C18  1.524
C18-C19  1.534
C19-C20  1.527
C19-C21  1.549
C21-C22  1.499
C22=N23  1.272
N23-O24  1.406
C9-C5    1.582
C21-C5   1.552

angle      value (degrees)
C1-O2-C3   114.5
O2-C3-O4   123.9
O2-C3-C5   113.1
O4-C3-C5   122.9
C3-C5-C6   113.4
C3-C5-C9   107.0
C3-C5-C21  105.1
C6-C5-C9   88.1
C6-C5-C21  117.2
C9-C5-C21  125.6
C5-C6-C7   89.2
C6-C7-Cl8  113.2
C6-C7-C9   89.9
Cl8-C7-C9  112.7

COC(=O)[C@@]12C[C@@H](Cl)[C@@H]1N[C@H](COC(F)F)CC[C@@H](C)[C@@H]2/C=N\O:

bond     length (Å)
C1-O2    1.433
O2-C3    1.340
C3=O4    1.207
C3-C5    1.513
C5-C6    1.569
C6-C7    1.533
C7-Cl8   1.777
C7-C9    1.524
C9-N10   1.440
N10-C11  1.470
C11-C12  1.514
C12-O13  1.431
O13-C14  1.353
C14-F15  1.336
C14-F16  1.359
C11-C17  1.524
C17-C18  1.529
C18-C19  1.540
C19-C20  1.528
C19-C21  1.555
C21-C22  1.503
C22=N23  1.276
N23-O24  1.407
C9-C5    1.554
C21-C5   1.543

angle      value (degrees)
C1-O2-C3   114.5
O2-C3-O4   122.9
O2-C3-C5   112.3
O4-C3-C5   124.7
C3-C5-C6   110.5
C3-C5-C9   113.5
C3-C5-C21  112.7
C6-C5-C9   86.8
C6-C5-C21  113.4
C9-C5-C21  117.2
C5-C6-C7   87.9
C6-C7-Cl8  118.1
C6-C7-C9   89.2
Cl8-C7-C9  116.6